## Deprotonation enthalpies, calculated (gas phase, 298.15 K, ±1.9 kJ/mol)

### N#CCSC(=O)CF

ion formed	atom	deprotonation enthalpy (kJ/mol)
N#CCSC(=O)[CH-]F	C	1448
N#C[CH-]SC(=O)CF	C	1463

### CS(=O)(=O)c1coc(C(N)=O)n1

ion formed	atom	deprotonation enthalpy (kJ/mol)
CS(=O)(=O)c1coc(C([NH-])=O)n1	N	1442
[CH2-]S(=O)(=O)c1coc(C(N)=O)n1	C	1500

### C=CC(O)OC=CO

ion formed	atom	deprotonation enthalpy (kJ/mol)
C=CC(O)OC=C[O-]	O	1424
C=CC([O-])OC=CO	O	1431